# Conformers (computed, isolated molecules, atoms numbered as in the SMILES, hydrogens last, ±0.4 kJ/mol)

## N#CCC(=O)/C=C\C[N+](=O)[O-]

| conformer | shape | ΔE (kJ/mol) |
| --- | --- | --- |
| 1 | C2-C3-C4-O5 142°; C3-C4-C6-C7 -179°; C6-C7-C8-N9 -179°; C7-C8-N9-O10 158° | 0.00 |
| 2 | C2-C3-C4-O5 148°; C3-C4-C6-C7 -176°; C6-C7-C8-N9 177°; C7-C8-N9-O10 25° | 0.13 |

17
N#CCC(=O)/C=C\C[N+](=O)[O-] conformer 1, 0.00 kJ/mol
N 0.3016 -2.2644 3.4348
C 0.0317 -1.1844 3.1244
C -0.3026 0.1690 2.6928
C -0.3848 0.3182 1.1734
O -1.2397 1.0343 0.6945
C 0.6248 -0.3825 0.3612
C 0.6634 -0.3010 -0.9758
C -0.3047 0.4631 -1.8118
N -0.0034 0.3310 -3.2782
O -0.9336 0.5551 -4.0326
O 1.1351 0.0551 -3.6205
H 0.4686 0.8517 3.0556
H -1.2545 0.4785 3.1162
H 1.3615 -0.9834 0.8756
H 1.4451 -0.8181 -1.5141
H -1.3346 0.1452 -1.6851
H -0.2739 1.5326 -1.6103

17
N#CCC(=O)/C=C\C[N+](=O)[O-] conformer 2, 0.13 kJ/mol
N -1.2067 3.9474 0.5431
C -1.3260 3.0847 -0.2164
C -1.4556 1.9742 -1.1538
C -0.8746 0.6549 -0.6434
O -1.3969 -0.3856 -0.9874
C 0.3283 0.7067 0.2051
C 0.9614 -0.3955 0.6302
C 0.5590 -1.7920 0.3018
N 1.5109 -2.7988 0.8833
O 2.1603 -2.4899 1.8693
O 1.5323 -3.8869 0.3350
H -2.5005 1.8082 -1.4033
H -0.9285 2.2313 -2.0750
H 0.7032 1.6773 0.4971
H 1.8315 -0.2925 1.2634
H 0.5171 -1.9941 -0.7634
H -0.4152 -2.0495 0.7143

## CC(C)(C)CC[C@@H](Br)c1ccc(Cl)cc1

| conformer | shape | ΔE (kJ/mol) |
| --- | --- | --- |
| 1 | C1-C2-C5-C6 -180°; C2-C5-C6-C7 180°; C5-C6-C7-Br8 176°; C6-C7-C9-C10 125° | 0.00 |
| 2 | C1-C2-C5-C6 65°; C2-C5-C6-C7 -178°; C5-C6-C7-Br8 67°; C6-C7-C9-C10 129° | 2.11 |
| 3 | C1-C2-C5-C6 176°; C2-C5-C6-C7 173°; C5-C6-C7-Br8 -68°; C6-C7-C9-C10 -86° | 5.54 |
| 4 | C1-C2-C5-C6 -64°; C2-C5-C6-C7 173°; C5-C6-C7-Br8 -67°; C6-C7-C9-C10 95° | 5.60 |
| 5 | C1-C2-C5-C6 -174°; C2-C5-C6-C7 96°; C5-C6-C7-Br8 68°; C6-C7-C9-C10 129° | 8.87 |

## N#Cc1ccc(CBB(O)O)cc1

| conformer | shape | ΔE (kJ/mol) |
| --- | --- | --- |
| 1 | C5-C6-C7-B8 -87°; C6-C7-B8-B9 91°; C7-B8-B9-O10 3°; B8-B9-O10-H19 179°; B8-B9-O11-H20 3° | 0.00 |
| 2 | C5-C6-C7-B8 86°; C6-C7-B8-B9 93°; C7-B8-B9-O10 171°; B8-B9-O10-H19 -177°; B8-B9-O11-H20 179° | 14.71 |
| 3 | C5-C6-C7-B8 63°; C6-C7-B8-B9 156°; C7-B8-B9-O10 55°; B8-B9-O10-H19 -1°; B8-B9-O11-H20 -6° | 19.14 |
| 4 | C5-C6-C7-B8 -65°; C6-C7-B8-B9 -161°; C7-B8-B9-O10 32°; B8-B9-O10-H19 -2°; B8-B9-O11-H20 -5° | 19.68 |

## Cc1ccc([C@@H](CC=O)CB(O)O)cc1

| conformer | shape | ΔE (kJ/mol) |
| --- | --- | --- |
| 1 | C4-C5-C6-C7 -65°; C5-C6-C7-C8 -57°; C6-C7-C8-O9 -108°; C5-C6-C10-B11 61°; C6-C10-B11-O12 -28° | 0.00 |
| 2 | C4-C5-C6-C7 125°; C5-C6-C7-C8 -58°; C6-C7-C8-O9 137°; C5-C6-C10-B11 168°; C6-C10-B11-O12 -17° | 4.72 |
| 3 | C4-C5-C6-C7 -58°; C5-C6-C7-C8 -57°; C6-C7-C8-O9 137°; C5-C6-C10-B11 173°; C6-C10-B11-O12 -47° | 10.42 |
| 4 | C4-C5-C6-C7 115°; C5-C6-C7-C8 -168°; C6-C7-C8-O9 -110°; C5-C6-C10-B11 165°; C6-C10-B11-O12 154° | 15.25 |
| 5 | C4-C5-C6-C7 84°; C5-C6-C7-C8 62°; C6-C7-C8-O9 101°; C5-C6-C10-B11 166°; C6-C10-B11-O12 -9° | 18.64 |

## CN(c1ccn[nH]1)[C@@H]1CC[C@H]2CCCCCC[C@H]2OC1

| conformer | shape | ΔE (kJ/mol) |
| --- | --- | --- |
| 1 | C1-N2-C3-C4 -16°; C1-N2-C8-C9 -56°; hydrogen bond N7-H···O19 1.99 Å | 0.00 |
| 2 | C1-N2-C3-C4 65°; C1-N2-C8-C9 -160°; hydrogen bond N7-H···O19 1.86 Å | 1.69 |
| 3 | C1-N2-C3-C4 1°; C1-N2-C8-C9 65° | 2.67 |
| 4 | C1-N2-C3-C4 -167°; C1-N2-C8-C9 66° | 6.38 |

## O=C(O)[C@@H](Cc1ccncc1)[N+](=O)[O-]

| conformer | shape | ΔE (kJ/mol) |
| --- | --- | --- |
| 1 | O1-C2-O3-H15 -2°; O1-C2-C4-C5 18°; C2-C4-C5-C6 -179°; C4-C5-C6-C7 84°; C2-C4-N12-O13 118° | 0.00 |
| 2 | O1-C2-O3-H15 -4°; O1-C2-C4-C5 -15°; C2-C4-C5-C6 -74°; C4-C5-C6-C7 99°; C2-C4-N12-O13 -20° | 1.45 |
| 3 | O1-C2-O3-H15 0°; O1-C2-C4-C5 -119°; C2-C4-C5-C6 -175°; C4-C5-C6-C7 -98°; C2-C4-N12-O13 95° | 2.36 |
| 4 | O1-C2-O3-H15 -178°; O1-C2-C4-C5 67°; C2-C4-C5-C6 64°; C4-C5-C6-C7 -86°; C2-C4-N12-O13 163°; hydrogen bond O3-H···O14 1.73 Å | 3.59 |
| 5 | O1-C2-O3-H15 -5°; O1-C2-C4-C5 5°; C2-C4-C5-C6 74°; C4-C5-C6-C7 -92°; C2-C4-N12-O13 155° | 5.33 |